# Deprotonation enthalpies (computed, gas phase, 298.15 K, ±2 kJ/mol)

## C#CCC(CCC(=O)O)=NO

ion formed	atom	deprotonation enthalpy (kJ/mol)
C#CCC(CCC(=O)[O-])=NO	O	1420
C#CCC(C[CH-]C(=O)O)=NO	C	1509
[C-]#CCC(CCC(=O)O)=NO	C	1544

## C#CCC(Cc1ccc(F)cc1)=NO

ion formed	atom	deprotonation enthalpy (kJ/mol)
C#CCC(Cc1ccc(F)cc1)=N[O-]	O	1473
[C-]#CCC(Cc1ccc(F)cc1)=NO	C	1544

## C#CCCC(=NO)c1ccc([N+](=O)[O-])cc1

ion formed	atom	deprotonation enthalpy (kJ/mol)
C#CCCC(=N[O-])c1ccc([N+](=O)[O-])cc1	O	1403
[C-]#CCCC(=NO)c1ccc([N+](=O)[O-])cc1	C	1540

## C#CCCC(C)=NO

ion formed	atom	deprotonation enthalpy (kJ/mol)
C#CCCC(C)=N[O-]	O	1511
[C-]#CCCC(C)=NO	C	1575

## C=C(C)C(C)=NO

ion formed	atom	deprotonation enthalpy (kJ/mol)
C=C(C)C(C)=N[O-]	O	1492

## C=C(C)C(CC#N)=NO

ion formed	atom	deprotonation enthalpy (kJ/mol)
C=C(C)C(CC#N)=N[O-]	O	1432
C=C(C)C([CH-]C#N)=NO	C	1452